Conformers (calculated, isolated molecules, atoms numbered as in the SMILES, hydrogens last, machine-learned potential, ±0.4 kJ/mol):

**NC[C@H]1C=C[C@H](c2ccncc2)C=C1**

{"conformer": "1", "shape": "H15-N1-C2-C3 58°; N1-C2-C3-C4 -62°; C5-C6-C7-C8 -62°", "energy_above_the_lowest_kj_per_mol": 0.00}
{"conformer": "2", "shape": "H15-N1-C2-C3 73°; N1-C2-C3-C4 64°; C5-C6-C7-C8 119°", "energy_above_the_lowest_kj_per_mol": 5.04}
{"conformer": "3", "shape": "H15-N1-C2-C3 -64°; N1-C2-C3-C4 62°; C5-C6-C7-C8 -63°", "energy_above_the_lowest_kj_per_mol": 5.64}
{"conformer": "4", "shape": "H15-N1-C2-C3 59°; N1-C2-C3-C4 -65°; C5-C6-C7-C8 117°", "energy_above_the_lowest_kj_per_mol": 5.69}

**OCCN1CCC[C@@H]1C(F)(F)F**

{"conformer": "1", "shape": "H13-O1-C2-C3 48°; O1-C2-C3-N4 -58°; C2-C3-N4-C5 159°; C7-C8-C9-F10 59°", "energy_above_the_lowest_kj_per_mol": 0.00}
{"conformer": "2", "shape": "H13-O1-C2-C3 61°; O1-C2-C3-N4 -53°; C2-C3-N4-C5 110°; C7-C8-C9-F10 66°", "energy_above_the_lowest_kj_per_mol": 0.56}
{"conformer": "3", "shape": "H13-O1-C2-C3 36°; O1-C2-C3-N4 -53°; C2-C3-N4-C5 -70°; C7-C8-C9-F10 -60°; hydrogen bond O1-H···N4 2.21 Å", "energy_above_the_lowest_kj_per_mol": 0.96}
{"conformer": "4", "shape": "H13-O1-C2-C3 -176°; O1-C2-C3-N4 -175°; C2-C3-N4-C5 163°; C7-C8-C9-F10 66°", "energy_above_the_lowest_kj_per_mol": 6.94}
{"conformer": "5", "shape": "H13-O1-C2-C3 -56°; O1-C2-C3-N4 -66°; C2-C3-N4-C5 -160°; C7-C8-C9-F10 65°", "energy_above_the_lowest_kj_per_mol": 11.81}

**CN(C)C/N=C/[S@@](C)=O**

{"conformer": "1", "shape": "C1-N2-C4-N5 -62°; N2-C4-N5-C6 131°; N5-C6-S7-C8 56°", "energy_above_the_lowest_kj_per_mol": 0.00}
{"conformer": "2", "shape": "C1-N2-C4-N5 -63°; N2-C4-N5-C6 -128°; N5-C6-S7-C8 53°", "energy_above_the_lowest_kj_per_mol": 0.30}
{"conformer": "3", "shape": "C1-N2-C4-N5 -170°; N2-C4-N5-C6 128°; N5-C6-S7-C8 49°", "energy_above_the_lowest_kj_per_mol": 6.17}
{"conformer": "4", "shape": "C1-N2-C4-N5 66°; N2-C4-N5-C6 -135°; N5-C6-S7-C8 45°", "energy_above_the_lowest_kj_per_mol": 8.22}

**C#C[C@@H]1CCC[C@@H]1C#Cc1ccccc1**

{"conformer": "1", "shape": "differs in other angles", "energy_above_the_lowest_kj_per_mol": 0.00}
{"conformer": "2", "shape": "differs in other angles", "energy_above_the_lowest_kj_per_mol": 0.17}